Computed isomers of C3H7ClO2 (gas phase, 298.15 K, ±1.2 kJ/mol)

isomer: relative enthalpy (kJ/mol)
COOCCCl: 245.1
CO[C@@H](Cl)CO: 0.0